# Conformers, calculated (isolated molecules, atoms numbered as in the SMILES, hydrogens last, machine-learned potential, ±0.4 kJ/mol)

## C=C(/C=C/NC(C)=O)NC(C)=O

conformer	shape	relative energy (kJ/mol)
1	C1-C2-C3-C4 171°; C3-C4-N5-C6 -179°; C4-N5-C6-C7 -180°; C1-C2-N9-C10 -5°; C2-N9-C10-C11 176°	0.00
2	C1-C2-C3-C4 170°; C3-C4-N5-C6 180°; C4-N5-C6-C7 -178°; C1-C2-N9-C10 -42°; C2-N9-C10-C11 -8°	7.33
3	C1-C2-C3-C4 35°; C3-C4-N5-C6 -178°; C4-N5-C6-C7 176°; C1-C2-N9-C10 -159°; C2-N9-C10-C11 180°	8.77
4	C1-C2-C3-C4 -42°; C3-C4-N5-C6 177°; C4-N5-C6-C7 177°; C1-C2-N9-C10 -7°; C2-N9-C10-C11 178°	8.95
5	C1-C2-C3-C4 -164°; C3-C4-N5-C6 -176°; C4-N5-C6-C7 0°; C1-C2-N9-C10 17°; C2-N9-C10-C11 180°	10.19

## C=C(/C=C\NC(C)=O)NC(C)=O

conformer	shape	relative energy (kJ/mol)
1	C1-C2-C3-C4 49°; C3-C4-N5-C6 176°; C4-N5-C6-C7 180°; C1-C2-N9-C10 3°; C2-N9-C10-C11 -178°	0.00
2	C1-C2-C3-C4 -142°; C3-C4-N5-C6 -179°; C4-N5-C6-C7 -173°; C1-C2-N9-C10 9°; C2-N9-C10-C11 -177°	5.90
3	C1-C2-C3-C4 -39°; C3-C4-N5-C6 -178°; C4-N5-C6-C7 173°; C1-C2-N9-C10 151°; C2-N9-C10-C11 -179°	9.33
4	C1-C2-C3-C4 -47°; C3-C4-N5-C6 -177°; C4-N5-C6-C7 -3°; C1-C2-N9-C10 -8°; C2-N9-C10-C11 -176°	9.41
5	C1-C2-C3-C4 -147°; C3-C4-N5-C6 -174°; C4-N5-C6-C7 2°; C1-C2-N9-C10 9°; C2-N9-C10-C11 -173°	12.05

## COCC[C@H](Cl)CF

conformer	shape	relative energy (kJ/mol)
1	C1-O2-C3-C4 179°; O2-C3-C4-C5 -59°; C3-C4-C5-Cl6 -66°; C4-C5-C7-F8 -62°	0.00
2	C1-O2-C3-C4 178°; O2-C3-C4-C5 -61°; C3-C4-C5-Cl6 -66°; C4-C5-C7-F8 -175°	3.68
3	C1-O2-C3-C4 178°; O2-C3-C4-C5 53°; C3-C4-C5-Cl6 178°; C4-C5-C7-F8 50°	4.40
4	C1-O2-C3-C4 180°; O2-C3-C4-C5 70°; C3-C4-C5-Cl6 65°; C4-C5-C7-F8 -166°	5.31
5	C1-O2-C3-C4 -179°; O2-C3-C4-C5 -73°; C3-C4-C5-Cl6 -167°; C4-C5-C7-F8 -175°	8.68

## NCOB(O)c1ccccc1Br

conformer	shape	relative energy (kJ/mol)
1	H13-N1-C2-O3 57°; N1-C2-O3-B4 73°; C2-O3-B4-O5 0°; O3-B4-O5-H17 179°; O3-B4-C6-C7 0°	0.00
2	H13-N1-C2-O3 -91°; N1-C2-O3-B4 70°; C2-O3-B4-O5 2°; O3-B4-O5-H17 178°; O3-B4-C6-C7 6°	13.06
3	H13-N1-C2-O3 71°; N1-C2-O3-B4 55°; C2-O3-B4-O5 -13°; O3-B4-O5-H17 -13°; O3-B4-C6-C7 -179°; hydrogen bond O5-H···N1 1.94 Å	21.69

## NCOC(=O)[C@H](N)C(=O)O

conformer	shape	relative energy (kJ/mol)
1	H11-N1-C2-O3 -61°; N1-C2-O3-C4 169°; C2-O3-C4-O5 8°; O3-C4-C6-N7 -156°; C4-C6-N7-H16 95°; hydrogen bond O10-H···N7 1.88 Å	0.00
2	H11-N1-C2-O3 62°; N1-C2-O3-C4 179°; C2-O3-C4-O5 3°; O3-C4-C6-N7 -140°; C4-C6-N7-H16 -157°	6.77
3	H11-N1-C2-O3 61°; N1-C2-O3-C4 -178°; C2-O3-C4-O5 0°; O3-C4-C6-N7 169°; C4-C6-N7-H16 35°	7.28
4	H11-N1-C2-O3 62°; N1-C2-O3-C4 -180°; C2-O3-C4-O5 0°; O3-C4-C6-N7 169°; C4-C6-N7-H16 -61°	10.41
5	H11-N1-C2-O3 62°; N1-C2-O3-C4 176°; C2-O3-C4-O5 5°; O3-C4-C6-N7 -153°; C4-C6-N7-H16 -162°	11.45

## OC[C@H]1CS[C@H]2C[C@@]12[C@](F)(CO)O[C@]12OCSC[C@@H]1CCCS2

conformer	shape	relative energy (kJ/mol)
1	H24-O1-C2-C3 68°; O1-C2-C3-C4 67°; C7-C8-C9-F10 97°; C8-C9-C11-O12 -63°; C9-C11-O12-H35 -85°; O13 on C14 axial; S23 on C14 equatorial; C20 on C19 equatorial; O13 on C14 axial; O15 on C14 equatorial; C18 on C19 equatorial; hydrogen bond O12-H···O15 2.07 Å	0.00
2	H24-O1-C2-C3 -177°; O1-C2-C3-C4 68°; C7-C8-C9-F10 -165°; C8-C9-C11-O12 56°; C9-C11-O12-H35 73°; O13 on C14 axial; S23 on C14 equatorial; C20 on C19 equatorial; O13 on C14 axial; O15 on C14 equatorial; C18 on C19 equatorial	2.11
3	H24-O1-C2-C3 173°; O1-C2-C3-C4 59°; C7-C8-C9-F10 -33°; C8-C9-C11-O12 148°; C9-C11-O12-H35 42°; O13 on C14 axial; S23 on C14 equatorial; C20 on C19 equatorial; O13 on C14 axial; O15 on C14 equatorial; C18 on C19 equatorial	3.80
4	H24-O1-C2-C3 22°; O1-C2-C3-C4 -53°; C7-C8-C9-F10 99°; C8-C9-C11-O12 68°; C9-C11-O12-H35 60°; O13 on C14 axial; S23 on C14 equatorial; C20 on C19 equatorial; O13 on C14 axial; O15 on C14 equatorial; C18 on C19 equatorial	6.85
5	H24-O1-C2-C3 -177°; O1-C2-C3-C4 -176°; C7-C8-C9-F10 -156°; C8-C9-C11-O12 150°; C9-C11-O12-H35 43°; O13 on C14 axial; S23 on C14 equatorial; C20 on C19 equatorial; O13 on C14 axial; O15 on C14 equatorial; C18 on C19 equatorial	7.26